# Bond strengths (calculated, gas phase, 298.15 K, ±0.5 kcal/mol)

## CSCC=NCCO

| bond | radicals formed | bond dissociation enthalpy (kcal/mol) |
| --- | --- | --- |
| O-H | CSCC=NCC[O] + hydrogen atom ([H]) | 106.6 |
| C-H | CSC[C]=NCCO + hydrogen atom ([H]) | 98.7 |
| C-O | [CH2]CN=CCSC + hydroxyl radical ([OH]) | 96.4 |
| C-H | CSCC=NC[CH]O + hydrogen atom ([H]) | 94.7 |
| C-H | [CH2]SCC=NCCO + hydrogen atom ([H]) | 94.3 |
| C-H | CSCC=N[CH]CO + hydrogen atom ([H]) | 86.4 |
| C-C | [CH2]SC + [CH]=NCCO | 84.1 |
| C-H | CS[CH]C=NCCO + hydrogen atom ([H]) | 83.8 |
| C-N | CSCC=[N] + [CH2]CO | 77.7 |
| C-C | [CH2]N=CCSC + [CH2]O | 76.8 |
| C-S | methyl radical ([CH3]) + OCCN=CC[S] | 75.2 |
| C-S | C[S] + [CH2]C=NCCO | 62.8 |

## CSCC=NCCc1ccccc1

| bond | radicals formed | bond dissociation enthalpy (kcal/mol) |
| --- | --- | --- |
| C-H | CSCC=NCCc1cc[c]cc1 + hydrogen atom ([H]) | 112.9 |
| C-H | CSCC=NCCc1[c]cccc1 + hydrogen atom ([H]) | 112.9 |
| C-H | CSCC=NCCc1c[c]ccc1 + hydrogen atom ([H]) | 112.5 |
| C-C | [CH2]CN=CCSC + phenyl radical ([c]1ccccc1) | 105.2 |
| C-H | CSC[C]=NCCc1ccccc1 + hydrogen atom ([H]) | 98.6 |
| C-H | [CH2]SCC=NCCc1ccccc1 + hydrogen atom ([H]) | 95.0 |
| C-H | CSCC=NC[CH]c1ccccc1 + hydrogen atom ([H]) | 90.5 |
| C-H | CSCC=N[CH]Cc1ccccc1 + hydrogen atom ([H]) | 87.4 |
| C-C | [CH2]SC + [CH]=NCCc1ccccc1 | 85.2 |
| C-H | CS[CH]C=NCCc1ccccc1 + hydrogen atom ([H]) | 83.9 |
| C-N | CSCC=[N] + [CH2]Cc1ccccc1 | 78.2 |
| C-S | methyl radical ([CH3]) + [S]CC=NCCc1ccccc1 | 75.4 |
| C-C | [CH2]N=CCSC + benzyl radical ([CH2]c1ccccc1) | 67.9 |
| C-S | C[S] + [CH2]C=NCCc1ccccc1 | 63.9 |